## Torsional energies (calculated, gas phase, the rest relaxed at each angle, atoms numbered as in the SMILES, hydrogens last, ±0.004 eV)

### C=C/C=C/C=C/F

| C1-C2-C3-C4 angle (degrees) | energy (eV) |
| --- | --- |
| -150 | 0.074 |
| -120 | 0.245 |
| -90 | 0.286 |
| -60 | 0.186 |
| -30 | 0.134 |
| 0 | 0.147 |
| 30 | 0.134 |
| 60 | 0.186 |
| 90 | 0.286 |
| 120 | 0.245 |
| 150 | 0.074 |
| 180 | 0.000 |

### C[Si](C)(C)c1ccncn1

| C1-Si2-C5-C6 angle (degrees) | energy (eV) |
| --- | --- |
| -150 | 0.023 |
| -120 | 0.000 |
| -90 | 0.023 |
| -60 | 0.041 |
| -30 | 0.024 |
| 0 | 0.000 |
| 30 | 0.024 |
| 60 | 0.041 |
| 90 | 0.023 |
| 120 | 0.000 |
| 150 | 0.023 |
| 180 | 0.041 |